**Isomers, computed (gas phase, 298.15 K)**

C8H14S (±0.018 eV)

isomer: ΔH relative to the lowest isomer listed (eV)
CC(C)(C)[C@H]1C=C(S)C1: 1.417
C=C(C)[C@H]1CC[C@H](S)C1: 0.690
CS[C@H]1CCC=C[C@@H]1C: 0.561
C=CC[C@H]1CC[C@@H]1SC: 1.635
S[C@H]1C[C@@H]2CCC[C@H]1C2: 0.000
CC[C@H]1CCC=C[C@H]1S: 0.474
CS[C@H]1CC[C@@H]1C1CC1: 1.882
C=C(C)[C@H]1CC[C@@H]1SC: 1.480

C12H10N2O3 (±0.012 eV)

O=[N+]([O-])c1ccc([C@H]2N[C@H]2c2ccco2)cc1: 0.000
O=[N+]([O-])c1ccc([C@H]2N[C@@H]2c2ccco2)cc1: 0.050

C6H9N (±0.007 eV)

C#C[C@H]1C[C@H]1CN: 0.000
C#C[C@H]1C[C@@H]1CN: 0.026